Isomers (calculated, gas phase, 298.15 K)

**C11H18O2 (±1 kJ/mol)**

isomer: ΔH relative to the lowest isomer listed (kJ/mol)
CC(=O)C[C@@H]1C[C@@H]2CCO[C@@]2(C)C1: 64
CC(=O)C[C@@H]1C[C@H]2CCO[C@]2(C)C1: 61
CC(=O)C[C@@H]1C[C@@H]2CCO[C@]2(C)C1: 1
CC(=O)C[C@@H]1C[C@H]2CCO[C@@]2(C)C1: 0

**C10H8N2O (±2 kJ/mol)**

C#Cc1nc2ccc(OC)cc2[nH]1: 258
C#Cc1nc2ccc(CO)cc2[nH]1: 229
C#Cc1ccc2nc(CO)[nH]c2c1: 210
C=NC(=O)Cc1ccc(C#N)cc1: 153
C=Cc1nc2ccc(C=O)cc2[nH]1: 94
N#Cc1cccc2cc(CO)[nH]c12: 84
Oc1nccc(-c2ccccc2)n1: 37
NC(=O)c1ccc2cccnc2c1: 0

**C10H11ClO2 (±2 kJ/mol)**

O=C1[C@@H](CCl)CC[C@@H]1c1ccco1: 126
COC(=O)[C@@H](CCl)c1ccccc1: 47
CCc1cccc(C(=O)OCCl)c1: 37
CC(=O)Oc1cccc(CCCl)c1: 36
CCCOC(=O)c1cccc(Cl)c1: 32
O=C(O)C[C@@H](CCl)c1ccccc1: 0

**C8H15NO (±1.9 kJ/mol)**

C/N=C(/CCCO)C1CC1: 210
CC(=O)N[C@@H]1CCC[C@H]1C: 0

**C14H12O3 (±1.1 kJ/mol)**

O=C(O)C/C=C\c1cccc(-c2ccco2)c1: 0
O=C(O)C/C=C/c1cccc(-c2ccco2)c1: 0

**C9H12O2 (±2 kJ/mol)**

C#C[C@@H]1CC[C@@H](CCO)C1=O: 120
C#C[C@@H]1CCCC[C@H]1C(=O)O: 21
CC/C=C/C=C/C=C/C(=O)O: 0

**C10H12 (±1.9 kJ/mol)**

C#CC[C@@H]1CC[C@@H](C#C)C1: 355
C=C(C)C(=C)/C=C/C#CC: 314
C/C=C/Cc1ccccc1: 73
C[C@@H]1CCc2ccccc21: 0

**C4H6ClNO (±0.7 kJ/mol)**

CO/N=C\C=C\Cl: 4
CO/N=C\C=C/Cl: 3
CO/N=C/C=C/Cl: 1
CO/N=C/C=C\Cl: 0